**Conformers, calculated (gas phase, atoms numbered as in the SMILES, hydrogens last, ±0.1 kcal/mol)**

CCO[C@@H]1CSC[C@H]2O[C@@](C(=O)O)(C(F)(F)F)OC[C@H]12

conformer: shape | relative energy (kcal/mol)
1: C1-C2-O3-C4 -166°; C2-O3-C4-C5 -59°; O9-C10-C11-O12 19°; C10-C11-O13-H32 2°; O9-C10-C14-F15 179°; O3 on C4 axial; O9 on C8 equatorial; C19 on C20 equatorial; C7 on C8 equatorial; C11 on C10 axial; C14 on C10 equatorial; C4 on C20 equatorial; hydrogen bond O13-H···O18 2.13 Å | 0.00
2: C1-C2-O3-C4 -73°; C2-O3-C4-C5 -69°; O9-C10-C11-O12 19°; C10-C11-O13-H32 1°; O9-C10-C14-F15 59°; O3 on C4 axial; O9 on C8 equatorial; C19 on C20 equatorial; C7 on C8 equatorial; C11 on C10 axial; C14 on C10 equatorial; C4 on C20 equatorial; hydrogen bond O13-H···O18 2.13 Å | 1.75
3: C1-C2-O3-C4 -170°; C2-O3-C4-C5 -63°; O9-C10-C11-O12 -13°; C10-C11-O13-H32 178°; O9-C10-C14-F15 171° | 4.00
4: C1-C2-O3-C4 -167°; C2-O3-C4-C5 -62°; O9-C10-C11-O12 124°; C10-C11-O13-H32 -180°; O9-C10-C14-F15 59° | 4.09
5: C1-C2-O3-C4 -168°; C2-O3-C4-C5 -66°; O9-C10-C11-O12 15°; C10-C11-O13-H32 2°; O9-C10-C14-F15 178°; hydrogen bond O13-H···O18 2.18 Å | 5.29

CCO[C@@H]1CSCC[C@]1(O)F

1: C1-C2-O3-C4 -180°; C2-O3-C4-C5 -82°; C8-C9-O10-H24 169°; O3 on C4 equatorial; O10 on C9 equatorial; F11 on C9 axial; hydrogen bond O10-H···O3 2.13 Å | 0.00
2: C1-C2-O3-C4 -85°; C2-O3-C4-C5 -88°; C8-C9-O10-H24 169°; O3 on C4 equatorial; O10 on C9 equatorial; F11 on C9 axial; hydrogen bond O10-H···O3 2.15 Å | 0.84
3: C1-C2-O3-C4 69°; C2-O3-C4-C5 -107°; C8-C9-O10-H24 172°; O3 on C4 equatorial; O10 on C9 equatorial; F11 on C9 axial; hydrogen bond O10-H···O3 2.17 Å | 1.39
4: C1-C2-O3-C4 176°; C2-O3-C4-C5 40°; C8-C9-O10-H24 161°; O3 on C4 equatorial; O10 on C9 equatorial; F11 on C9 axial; hydrogen bond O10-H···O3 2.11 Å | 1.51
5: C1-C2-O3-C4 81°; C2-O3-C4-C5 18°; C8-C9-O10-H24 163°; O3 on C4 equatorial; O10 on C9 equatorial; F11 on C9 axial; hydrogen bond O10-H···O3 2.07 Å | 4.22

CCO[C@@H]1CSCC[C@@H]1CCl

1: C1-C2-O3-C4 -168°; C2-O3-C4-C5 -65°; C8-C9-C10-Cl11 174°; O3 on C4 axial; C10 on C9 equatorial | 0.00
2: C1-C2-O3-C4 -169°; C2-O3-C4-C5 -61°; C8-C9-C10-Cl11 68°; O3 on C4 axial; C10 on C9 equatorial | 0.55
3: C1-C2-O3-C4 180°; C2-O3-C4-C5 -81°; C8-C9-C10-Cl11 61°; O3 on C4 equatorial; C10 on C9 axial | 1.01
4: C1-C2-O3-C4 176°; C2-O3-C4-C5 -161°; C8-C9-C10-Cl11 64°; O3 on C4 equatorial; C10 on C9 axial | 1.21
5: C1-C2-O3-C4 127°; C2-O3-C4-C5 -74°; C8-C9-C10-Cl11 174°; O3 on C4 axial; C10 on C9 equatorial | 1.78